## Geometry and vibrations, computed (isolated molecules, Å, at the energy minimum)

### C[C@@](O)(S)CCC[C@@]1(O)c2c(Br)n[nH]c2C[C@H]1NO, C11H18BrN3O3S

37
C11H18BrN3O3S
C 1.0094 1.3219 3.5999
C -0.1706 1.5360 2.6721
O -0.8937 0.3320 2.6701
S -1.2244 2.9224 3.3016
C 0.2394 1.9877 1.2673
C 1.1691 1.0484 0.4965
C 0.6749 -0.3656 0.1853
C -0.5229 -0.4725 -0.7536
O -1.6526 0.0592 -0.0614
C -0.2873 0.1419 -2.1046
C -0.1941 1.3504 -2.8246
Br -0.4887 3.0902 -2.2212
N 0.1049 1.1471 -4.1005
N 0.2181 -0.2001 -4.2100
C -0.0189 -0.8219 -3.0424
C -0.0604 -2.2152 -2.5220
C -0.8091 -1.9578 -1.1854
N -0.6333 -2.9366 -0.1302
O 0.7299 -3.3819 -0.0907
H 1.6235 0.5005 3.2300
H 1.6130 2.2237 3.6711
H 0.6525 1.0566 4.5932
H -1.4632 0.3177 1.8900
H -1.5320 2.3158 4.4535
H 0.7448 2.9510 1.3681
H -0.6666 2.1700 0.6914
H 1.4253 1.5446 -0.4430
H 2.1091 0.9507 1.0437
H 0.4176 -0.8899 1.1053
H 1.4945 -0.9094 -0.2882
H -2.3530 0.2245 -0.6978
H 0.4418 -0.5897 -5.1066
H 0.9361 -2.6101 -2.3273
H -0.5946 -2.9169 -3.1615
H -1.8822 -1.9769 -1.3962
H -1.1455 -3.7737 -0.3817
H 0.9895 -3.1742 0.8097

Harmonic vibrations (cm^-1): 30, 36, 50, 75, 97, 109, 115, 141, 182, 192, 197, 228, 247, 254, 273, 279, 295, 306, 318, 333, 347, 359, 372, 377, 397, 410, 440, 471, 502, 516, 528, 578, 592, 614, 656, 675, 678, 727, 767, 785, 831, 838, 881, 891, 899, 948, 974, 987, 1002, 1024, 1037, 1065, 1081, 1095, 1103, 1127, 1134, 1144, 1154, 1171, 1186, 1216, 1247, 1252, 1266, 1303, 1328, 1336, 1351, 1374, 1383, 1392, 1400, 1403, 1408, 1422, 1444, 1450, 1484, 1487, 1490, 1495, 1496, 1507, 1510, 1555, 1596, 2706, 3032, 3039, 3043, 3048, 3051, 3064, 3070, 3108, 3112, 3114, 3121, 3143, 3504, 3681, 3731, 3820, 3828
Zero-point energy: 783 kJ/mol
Entropy at 298.15 K (vibrations below 60 cm^-1 counted as 60): 603.2 J/(mol K)
Rotational constants (GHz): 0.316, 0.229, 0.147

### C[C@@](O)(c1nnns1)C(F)F, C4H5F2N3OS

16
C4H5F2N3OS
C -0.4336 0.7990 -1.5030
C 0.3804 0.1504 -0.3950
O 1.5936 0.8457 -0.2682
C -0.3648 0.1516 0.9153
N 0.1818 0.6540 1.9923
N -0.6437 0.5558 3.0640
N -1.7728 0.0079 2.8399
S -1.9126 -0.4565 1.2298
C 0.7232 -1.2913 -0.7777
F 1.3706 -1.9039 0.2359
F -0.4150 -1.9976 -1.0144
H -1.3647 0.2638 -1.6758
H -0.6499 1.8279 -1.2272
H 0.1527 0.8006 -2.4202
H 1.8044 0.9126 0.6712
H 1.3504 -1.3198 -1.6669

Harmonic vibrations (cm^-1): 33, 85, 106, 182, 220, 238, 268, 302, 335, 362, 382, 508, 516, 555, 592, 640, 654, 714, 756, 933, 961, 974, 1037, 1104, 1118, 1142, 1171, 1235, 1272, 1293, 1374, 1386, 1408, 1424, 1472, 1501, 1507, 3057, 3119, 3144, 3153, 3752
Zero-point energy: 275 kJ/mol
Entropy at 298.15 K (vibrations below 60 cm^-1 counted as 60): 419.1 J/(mol K)
Rotational constants (GHz): 1.524, 0.813, 0.745

### C[C@@H](O)/C(=C/c1ccccc1Br)c1ccno1, C13H12BrNO2

29
C13H12BrNO2
C 3.4330 0.6655 0.6469
C 2.5129 1.0257 -0.5089
O 3.0605 0.6340 -1.7588
C 1.1116 0.4783 -0.3176
C 0.0625 1.3121 -0.2503
C -1.3536 0.9209 -0.1289
C -1.9531 0.1010 -1.0912
C -3.2901 -0.2557 -0.9991
C -4.0617 0.2061 0.0631
C -3.4945 1.0290 1.0273
C -2.1542 1.3789 0.9175
Br -1.4013 2.4882 2.2519
C 0.9753 -0.9679 -0.1364
C 0.1594 -1.7581 0.6133
C 0.6415 -3.0672 0.3720
N 1.6599 -3.0816 -0.4480
O 1.8799 -1.7460 -0.7760
H 3.0236 1.0299 1.5889
H 4.4093 1.1175 0.4860
H 3.5601 -0.4144 0.7212
H 2.4246 2.1098 -0.5724
H 3.1610 -0.3222 -1.7498
H 0.2638 2.3768 -0.2904
H -1.3494 -0.2504 -1.9165
H -3.7311 -0.8879 -1.7561
H -5.1040 -0.0675 0.1413
H -4.0788 1.3980 1.8571
H -0.6527 -1.4500 1.2450
H 0.2855 -4.0030 0.7690

Harmonic vibrations (cm^-1): 18, 38, 50, 66, 91, 111, 147, 168, 199, 223, 245, 263, 304, 315, 326, 397, 428, 456, 468, 522, 537, 602, 614, 633, 676, 682, 737, 742, 767, 816, 842, 872, 886, 913, 915, 924, 942, 966, 973, 1002, 1022, 1046, 1054, 1066, 1087, 1121, 1141, 1164, 1176, 1227, 1232, 1238, 1284, 1302, 1305, 1341, 1367, 1393, 1411, 1436, 1468, 1499, 1502, 1505, 1512, 1607, 1625, 1637, 1693, 3041, 3078, 3121, 3134, 3154, 3186, 3196, 3207, 3215, 3253, 3283, 3812
Zero-point energy: 586 kJ/mol
Entropy at 298.15 K (vibrations below 60 cm^-1 counted as 60): 533.5 J/(mol K)
Rotational constants (GHz): 0.520, 0.257, 0.205

### C[C@@H](O)/C(=N\O)c1ccc2nc(S(C)(=O)=O)cc(S(C)(=O)=O)c2c1, C14H16N2O6S2

40
C14H16N2O6S2
C 2.0398 -3.7845 0.7097
C 0.5325 -3.7531 0.8829
O 0.2402 -2.9476 2.0215
C -0.1669 -3.2554 -0.3710
N -0.5145 -4.0393 -1.3273
O -0.1584 -5.3670 -1.0721
C -0.4880 -1.8274 -0.5801
C -1.5562 -1.4574 -1.4404
C -1.8530 -0.1408 -1.6561
C -1.1079 0.8773 -1.0136
N -1.4650 2.1708 -1.2395
C -0.7772 3.1015 -0.6327
S -1.3295 4.7855 -0.8838
C -1.7348 4.8288 -2.5966
O -2.5308 4.9646 -0.1262
O -0.1960 5.6291 -0.6473
C 0.3059 2.8818 0.2442
C 0.6622 1.5815 0.4815
S 2.0170 1.2968 1.6077
C 1.2277 0.5707 3.0096
O 2.5184 2.5797 1.9916
O 2.8910 0.3214 1.0257
C -0.0371 0.5180 -0.1529
C 0.2586 -0.8508 0.0371
H 2.2967 -4.4109 -0.1421
H 2.4409 -2.7859 0.5451
H 2.4963 -4.1977 1.6063
H 0.1794 -4.7692 1.0561
H -0.6794 -3.0836 2.2590
H -0.4921 -5.8184 -1.8506
H -2.1281 -2.2371 -1.9209
H -2.6648 0.1600 -2.3021
H -2.1011 5.8378 -2.7735
H -2.5055 4.0912 -2.7936
H -0.8374 4.6383 -3.1777
H 0.8314 3.7082 0.6998
H 2.0203 0.4319 3.7427
H 0.4790 1.2623 3.3858
H 0.7947 -0.3884 2.7344
H 1.0918 -1.1225 0.6596

Harmonic vibrations (cm^-1): 20, 28, 40, 60, 69, 81, 99, 104, 109, 150, 174, 190, 199, 203, 210, 215, 227, 240, 258, 276, 282, 292, 296, 309, 324, 352, 361, 396, 400, 432, 440, 452, 476, 495, 521, 533, 542, 551, 567, 591, 628, 649, 668, 685, 713, 740, 781, 792, 801, 854, 858, 887, 916, 928, 940, 966, 977, 982, 984, 989, 1001, 1017, 1020, 1075, 1102, 1126, 1158, 1164, 1180, 1188, 1226, 1291, 1298, 1304, 1320, 1341, 1350, 1359, 1360, 1379, 1383, 1398, 1402, 1415, 1432, 1436, 1453, 1459, 1465, 1466, 1480, 1498, 1506, 1534, 1598, 1612, 1663, 1669, 3053, 3053, 3066, 3075, 3138, 3143, 3159, 3170, 3171, 3190, 3204, 3219, 3222, 3270, 3838, 3840
Zero-point energy: 785 kJ/mol
Entropy at 298.15 K (vibrations below 60 cm^-1 counted as 60): 674.9 J/(mol K)
Rotational constants (GHz): 0.357, 0.123, 0.098

### C[C@@H](O)C(=O)Nc1cscc1C[C@@H](O)B(O)O, C9H14BNO5S

31
C9H14BNO5S
C -3.8292 -1.0969 1.0957
C -2.4924 -1.7207 0.7408
O -2.1474 -1.5133 -0.6227
C -1.4014 -1.1273 1.6215
O -1.4286 -1.2960 2.8277
N -0.4599 -0.4122 0.9571
C 0.6428 0.2197 1.5437
C 1.0604 0.0717 2.8412
S 2.4454 1.0228 3.1533
C 2.4756 1.6267 1.5577
C 1.4567 1.1314 0.7914
C 1.2246 1.4908 -0.6472
C 1.8783 0.5056 -1.6270
O 1.4307 -0.8334 -1.3739
B 1.5139 0.8202 -3.1466
O 1.7866 2.0137 -3.7425
O 0.8880 -0.1154 -3.8930
H -3.8180 -0.0317 0.8682
H -4.6300 -1.5706 0.5275
H -4.0277 -1.2327 2.1559
H -2.5098 -2.7899 0.9665
H -2.9117 -1.7118 -1.1654
H -0.5139 -0.4387 -0.0504
H 0.6070 -0.5324 3.6044
H 3.2265 2.3391 1.2576
H 0.1510 1.5402 -0.8484
H 1.6220 2.4912 -0.8314
H 2.9645 0.5563 -1.4825
H 1.8011 -1.1320 -0.5391
H 2.2333 2.6374 -3.1721
H 0.7616 -0.9119 -3.3681

Harmonic vibrations (cm^-1): 24, 32, 35, 49, 63, 73, 97, 121, 149, 164, 223, 224, 236, 261, 266, 287, 336, 376, 383, 414, 420, 456, 486, 500, 510, 525, 551, 587, 639, 656, 674, 681, 684, 734, 754, 812, 822, 847, 874, 879, 910, 918, 967, 1000, 1024, 1054, 1070, 1087, 1116, 1143, 1153, 1169, 1188, 1194, 1216, 1241, 1284, 1295, 1338, 1359, 1369, 1407, 1410, 1432, 1441, 1472, 1482, 1491, 1499, 1508, 1586, 1605, 1747, 2994, 3028, 3041, 3041, 3076, 3119, 3147, 3238, 3289, 3581, 3813, 3816, 3859, 3904
Zero-point energy: 634 kJ/mol
Entropy at 298.15 K (vibrations below 60 cm^-1 counted as 60): 580.9 J/(mol K)
Rotational constants (GHz): 0.428, 0.323, 0.198

### C[C@@H](O)C(=O)Nc1cscc1C[C@H](O)B(O)O, C9H14BNO5S

31
C9H14BNO5S
C -1.4341 0.1787 -3.1281
C -2.2341 1.0702 -2.1865
O -3.5414 1.2408 -2.6641
C -2.3041 0.4563 -0.7902
O -3.3628 0.0232 -0.3620
N -1.1325 0.4287 -0.1133
C -0.9185 -0.1829 1.1306
C -1.7705 -1.0476 1.7637
S -1.1099 -1.5851 3.2462
C 0.3017 -0.6507 3.0339
C 0.2847 0.0663 1.8695
C 1.3818 1.0071 1.4552
C 2.3491 0.4355 0.4174
O 1.6379 0.3310 -0.8472
B 2.8933 -0.9899 0.8641
O 3.6952 -1.0556 1.9586
O 2.5673 -2.1132 0.1782
H -0.3950 0.0892 -2.8099
H -1.8798 -0.8145 -3.1626
H -1.4600 0.6047 -4.1285
H -1.7520 2.0501 -2.1105
H -4.1080 0.8047 -2.0107
H -0.2983 0.7227 -0.6021
H -2.7382 -1.3714 1.4289
H 1.0776 -0.6475 3.7818
H 1.9671 1.2631 2.3382
H 0.9571 1.9360 1.0666
H 3.1669 1.1515 0.3013
H 2.2653 0.4652 -1.5590
H 3.9434 -1.9584 2.1705
H 1.9505 -1.9080 -0.5299

Harmonic vibrations (cm^-1): 24, 33, 46, 53, 63, 81, 92, 149, 161, 194, 202, 221, 237, 240, 288, 314, 346, 372, 389, 414, 441, 454, 478, 497, 506, 554, 589, 623, 641, 654, 660, 694, 700, 744, 760, 790, 817, 839, 873, 883, 916, 924, 967, 988, 1021, 1044, 1053, 1062, 1123, 1132, 1175, 1179, 1201, 1207, 1226, 1266, 1270, 1311, 1352, 1368, 1376, 1409, 1416, 1428, 1452, 1462, 1478, 1497, 1499, 1506, 1597, 1622, 1740, 3019, 3033, 3040, 3044, 3100, 3121, 3137, 3242, 3287, 3547, 3689, 3828, 3851, 3857
Zero-point energy: 635 kJ/mol
Entropy at 298.15 K (vibrations below 60 cm^-1 counted as 60): 574.7 J/(mol K)
Rotational constants (GHz): 0.579, 0.289, 0.216